Calculated isomers (isolated molecules, 298.15 K):

**C6H11NO2 (±0.19 kcal/mol)**

isomer	relative enthalpy (kcal/mol)
NC/C=C/CCC(=O)O	0.0
NC/C=C\CCC(=O)O	0.0

**C11H13N7O3 (±0.3 kcal/mol)**

isomer	relative enthalpy (kcal/mol)
Nc1nccc(C(=O)N[C@@H](CO)c2cn[nH]c2/C=N/O)n1	1.6
Nc1nccc(C(=O)N[C@@H](CO)c2cn[nH]c2/C=N\O)n1	0.0

**C9H8O (±0.5 kcal/mol)**

isomer	relative enthalpy (kcal/mol)
C=Cc1ccccc1C=O	3.4
C#Cc1cccc(OC)c1	34.1
O=C/C=C/c1ccccc1	0.0
C1=CC1Oc1ccccc1	51.4
C=C=COc1ccccc1	38.1
C#C/C=C\[C@@H](C=O)CC#C	85.2
C=Cc1cccc(C=O)c1	1.1
C#C/C(=C\C=C)C(=O)C=C	62.2
C1=C(Oc2ccccc2)C1	56.2
C#Cc1ccc(CC=C)o1	53.4
CC#CCC(=C=O)C#CC	81.0
C#C[C@@H]1CC[C@@H](C#C)C1=O	69.4

**C9H13N3OS (±0.2 kcal/mol)**

isomer	relative enthalpy (kcal/mol)
CCO[C@@H]1S[C@@H]1CNc1cnccn1	0.2
CCO[C@@H]1S[C@H]1CNc1cnccn1	0.0

**C15H19F3 (±0.3 kcal/mol)**

isomer	relative enthalpy (kcal/mol)
CC(C)[C@@H]1CC[C@@H](c2ccc(C(F)(F)F)cc2)C1	0.0
CC(C)[C@@H]1CC[C@H](c2ccc(C(F)(F)F)cc2)C1	0.1

**C6H6O3S (±0.5 kcal/mol)**

isomer	relative enthalpy (kcal/mol)
CC(=O)Oc1ccc(O)s1	8.2
COc1ccc(C(=O)O)s1	0.0
COc1sccc1C(=O)O	2.1

**C9H19NO3Si (±0.2 kcal/mol)**

isomer	relative enthalpy (kcal/mol)
CO[C@@H]1CC[C@@H]([Si](C)(C)C[N+](=O)[O-])C1	0.3
CO[C@@H]1CC[C@H]([Si](C)(C)C[N+](=O)[O-])C1	0.0

**C13H16N2O2 (±0.3 kcal/mol)**

isomer	relative enthalpy (kcal/mol)
C=C[C@@H](OC/C=C\c1ccc(N)cc1)C(N)=O	2.2
C=C[C@@H](OC/C=C/c1ccc(N)cc1)C(N)=O	0.0